Calculated enthalpies of homolysis of CCn1ccc(N)n1 (gas phase, 298.15 K, ±0.02 eV)

| bond | radicals formed | enthalpy of homolysis (eV) |
| --- | --- | --- |
| C-C | [CH3] + [CH2]n1ccc(N)n1 | 3.596 |
| C-N | [CH2]C + NC1=N[N]C=C1 | 3.482 |
| C-N | CCn1cc[c]n1 + [NH2] | 4.715 |
| C-H | [CH2]Cn1ccc(N)n1 + [H] | 4.458 |
| C-H | C[CH]n1ccc(N)n1 + [H] | 3.973 |
| C-H | CCn1[c]cc(N)n1 + [H] | 5.152 |
| C-H | CCn1c[c]c(N)n1 + [H] | 5.233 |
| N-H | CCn1ccc([NH])n1 + [H] | 3.885 |